Computed positions (Å) and forces (eV/Å, ±0.009), one bond to hydrogen stretched or pressed. Atoms in the order of the SMILES, hydrogens last

molecule                          bond     relaxed length (Å)  length (Å)  force on H, away from its neighbour (eV/Å)  energy above the relaxed shape (eV)
O=C1NC(=O)[C@H](c2ccccc2)[C@H]1O  C11–H20  1.082               1.405       -4.767                                      1.040
C=CO[C@H](/C=C/S)Cc1ccccc1        S7–H21   1.335               1.602       -3.588                                      0.606
N#Cc1ccc(/C=C\C=C/C(=O)O)cc1      O13–H22  0.965               0.849       8.813                                       0.445
O/C=C/[C@H]1C[C@H]1B(O)O          O8–H17   0.957               1.147       -5.412                                      0.641
C[C@H]1CC[C@H]1[N+](=O)[O-]       C3–H13   1.087               1.414       -4.469                                      0.990
Nc1ccc(/C=C/C=C=O)cc1             C8–H19   1.081               0.994       3.948                                       0.158
C=CC[C@H](CN)c1ccc(C(F)(F)F)cc1   C3–H21   1.092               1.311       -3.856                                      0.518

## O=C1NC(=O)[C@H](c2ccccc2)[C@H]1O

Positions:
O1 1.974 -1.328 3.373
C2 1.688 -0.708 2.381
N3 2.254 0.468 1.946
C4 1.866 0.840 0.660
O5 2.235 1.838 0.103
C6 0.963 -0.266 0.124
C7 -0.224 0.177 -0.686
C8 -0.751 1.464 -0.604
C9 -1.896 1.799 -1.320
C10 -2.524 0.853 -2.122
C11 -2.002 -0.432 -2.208
C12 -0.858 -0.768 -1.496
C13 0.617 -1.085 1.369
O14 0.613 -2.462 1.107
H15 2.955 0.975 2.464
H16 1.611 -0.896 -0.494
H17 -0.259 2.214 -0.001
H18 -2.292 2.802 -1.254
H19 -3.412 1.118 -2.678
H20 -2.627 -1.396 -3.017
H21 -0.455 -1.770 -1.555
H22 -0.347 -0.751 1.772
H23 0.726 -2.912 1.951

Forces:
O1 0.004 -0.009 0.014
C2 -0.021 0.009 -0.019
N3 0.019 0.027 -0.016
C4 -0.006 -0.016 0.016
O5 0.004 0.009 -0.004
C6 0.005 -0.020 0.005
C7 -0.076 0.065 -0.039
C8 0.023 0.010 0.022
C9 0.077 -0.091 0.027
C10 -0.243 -0.144 -0.229
C11 -1.775 -2.825 -2.340
C12 -0.110 -0.299 -0.180
C13 0.020 -0.010 0.007
O14 -0.008 0.013 -0.021
H15 -0.010 -0.011 -0.006
H16 -0.003 0.002 0.003
H17 -0.008 -0.001 -0.005
H18 -0.023 0.003 -0.015
H19 0.014 0.012 0.012
H20 2.117 3.273 2.744
H21 0.005 0.014 0.004
H22 -0.007 -0.001 0.002
H23 0.004 -0.010 0.018

## C=CO[C@H](/C=C/S)Cc1ccccc1

Positions:
C1 -1.140 3.108 2.015
C2 0.131 2.862 2.332
O3 0.937 1.872 1.873
C4 0.382 0.966 0.923
C5 -0.597 0.038 1.576
C6 -1.653 -0.463 0.936
S7 -2.657 -1.725 1.628
C8 1.578 0.215 0.331
C9 1.176 -0.640 -0.837
C10 0.888 -1.995 -0.674
C11 0.460 -2.765 -1.749
C12 0.314 -2.189 -3.005
C13 0.599 -0.839 -3.181
C14 1.025 -0.073 -2.102
H15 -1.718 2.495 1.344
H16 -1.621 3.957 2.474
H17 0.673 3.483 3.032
H18 -0.110 1.535 0.126
H19 -0.357 -0.273 2.587
H20 -1.888 -0.160 -0.077
H21 -3.937 -1.480 0.696
H22 2.032 -0.390 1.117
H23 2.312 0.960 0.021
H24 0.992 -2.446 0.304
H25 0.239 -3.814 -1.604
H26 -0.016 -2.788 -3.843
H27 0.495 -0.385 -4.156
H28 1.250 0.978 -2.243

Forces:
C1 -0.042 0.016 -0.007
C2 0.044 -0.010 0.018
O3 -0.022 0.000 -0.004
C4 0.015 -0.012 -0.006
C5 -0.002 0.010 0.022
C6 -0.071 0.000 -0.031
S7 -2.817 0.523 -2.089
C8 0.010 -0.004 -0.015
C9 -0.006 -0.014 0.038
C10 0.008 0.021 0.022
C11 -0.002 -0.054 0.010
C12 0.002 0.037 -0.035
C13 -0.003 -0.034 0.033
C14 0.004 0.025 -0.038
H15 0.000 -0.001 0.002
H16 0.010 -0.007 -0.009
H17 -0.004 -0.002 -0.009
H18 -0.003 -0.011 0.006
H19 0.003 0.004 0.021
H20 0.016 0.005 -0.013
H21 2.863 -0.519 2.100
H22 -0.001 0.002 -0.001
H23 -0.005 0.003 0.005
H24 0.000 0.001 -0.005
H25 0.006 0.023 -0.005
H26 -0.002 0.000 0.000
H27 -0.004 0.007 -0.015
H28 0.001 -0.009 0.002

## N#Cc1ccc(/C=C\C=C/C(=O)O)cc1

Positions:
N1 -0.866 -3.637 -4.716
C2 -0.704 -2.767 -3.969
C3 -0.505 -1.691 -3.043
C4 -1.113 -1.729 -1.788
C5 -0.917 -0.687 -0.895
C6 -0.112 0.406 -1.233
C7 0.112 1.532 -0.317
C8 0.320 1.475 1.014
C9 0.478 0.247 1.769
C10 0.538 0.127 3.109
C11 0.392 1.241 4.062
O12 0.181 2.402 3.807
O13 0.527 0.800 5.331
C14 0.466 0.442 -2.508
C15 0.284 -0.597 -3.405
H16 -1.745 -2.565 -1.526
H17 -1.422 -0.702 0.060
H18 0.126 2.510 -0.782
H19 0.421 2.400 1.561
H20 0.596 -0.665 1.196
H21 0.706 -0.843 3.552
H22 0.434 1.482 5.828
H23 1.073 1.292 -2.790
H24 0.742 -0.567 -4.383

Forces:
N1 0.005 0.008 0.007
C2 -0.012 -0.029 -0.021
C3 0.018 0.035 0.002
C4 -0.014 -0.023 0.002
C5 -0.039 -0.008 0.028
C6 0.034 0.033 -0.009
C7 -0.005 -0.025 -0.058
C8 0.013 0.007 0.056
C9 -0.008 -0.017 -0.018
C10 -0.004 0.042 -0.010
C11 -0.002 -0.102 -0.250
O12 0.021 -0.088 0.092
O13 0.924 -6.801 -5.146
C14 0.000 0.008 0.006
C15 -0.001 -0.001 0.011
H16 0.009 0.006 0.004
H17 0.011 -0.001 -0.015
H18 -0.004 0.007 0.000
H19 -0.001 -0.004 -0.006
H20 0.005 0.005 0.000
H21 -0.002 -0.004 0.003
H22 -0.939 6.963 5.324
H23 -0.008 -0.011 0.002
H24 0.002 -0.001 -0.005

## O/C=C/[C@H]1C[C@H]1B(O)O

Positions:
O1 -2.969 -0.870 1.882
C2 -2.118 -1.108 0.843
C3 -1.241 -0.246 0.331
C4 -0.365 -0.597 -0.803
C5 0.079 0.435 -1.781
C6 1.109 -0.166 -0.844
B7 1.724 0.697 0.288
O8 2.912 0.394 0.898
O9 1.080 1.823 0.713
H10 -2.832 0.030 2.188
H11 -2.239 -2.113 0.463
H12 -1.150 0.751 0.747
H13 -0.541 -1.583 -1.211
H14 -0.206 1.457 -1.580
H15 0.130 0.164 -2.826
H16 1.753 -0.911 -1.296
H17 3.387 -0.574 0.506
H18 1.566 2.256 1.417

Forces:
O1 -0.014 0.004 0.007
C2 0.002 -0.026 -0.012
C3 0.016 -0.009 -0.007
C4 0.001 -0.014 -0.018
C5 -0.002 -0.018 -0.045
C6 -0.066 0.029 -0.004
B7 0.073 -0.294 -0.173
O8 2.358 -4.315 -1.577
O9 0.003 0.009 0.007
H10 0.001 0.007 0.004
H11 0.001 0.008 0.001
H12 0.000 0.017 0.011
H13 -0.003 -0.001 0.004
H14 -0.002 0.012 0.001
H15 -0.010 0.005 0.025
H16 0.008 0.007 0.004
H17 -2.389 4.542 1.728
H18 0.024 0.037 0.047

## C[C@H]1CC[C@H]1[N+](=O)[O-]

Positions:
C1 -1.054 1.170 0.619
C2 -0.408 -0.191 0.791
C3 -0.941 -1.256 -0.202
C4 0.254 -0.948 -1.136
C5 0.955 -0.333 0.071
N6 1.710 0.938 -0.109
O7 1.709 1.476 -1.205
O8 2.256 1.381 0.892
H9 -1.082 1.465 -0.430
H10 -2.077 1.143 0.990
H11 -0.511 1.936 1.172
H12 -0.388 -0.475 1.840
H13 -2.236 -1.028 -0.721
H14 -0.891 -2.261 0.211
H15 0.754 -1.779 -1.625
H16 0.015 -0.185 -1.871
H17 1.634 -1.001 0.591

Forces:
C1 0.025 0.045 -0.003
C2 -0.251 0.070 -0.034
C3 -3.288 0.771 -1.389
C4 -0.171 0.009 -0.141
C5 -0.068 -0.079 0.010
N6 -0.005 0.079 -0.065
O7 -0.002 -0.041 0.057
O8 -0.014 -0.029 -0.015
H9 -0.006 -0.016 0.012
H10 0.015 -0.031 -0.010
H11 0.013 0.011 0.012
H12 -0.035 -0.027 -0.007
H13 4.072 -0.777 1.671
H14 -0.287 0.020 -0.112
H15 -0.032 -0.016 0.000
H16 0.030 0.010 0.008
H17 0.003 0.001 0.005

## Nc1ccc(/C=C/C=C=O)cc1

Positions:
N1 -3.510 -2.126 -0.447
C2 -2.366 -1.368 -0.186
C3 -1.238 -1.478 -1.005
C4 -0.125 -0.684 -0.789
C5 -0.089 0.254 0.249
C6 1.060 1.116 0.521
C7 2.250 1.082 -0.101
C8 3.342 1.982 0.227
C9 4.509 1.943 -0.389
O10 5.535 1.909 -0.933
C11 -1.225 0.359 1.055
C12 -2.345 -0.433 0.848
H13 -3.329 -2.998 -0.915
H14 -4.107 -2.259 0.352
H15 -1.241 -2.191 -1.820
H16 0.726 -0.798 -1.447
H17 0.917 1.847 1.310
H18 2.437 0.359 -0.886
H19 3.249 2.672 0.937
H20 -1.231 1.077 1.867
H21 -3.210 -0.325 1.490

Forces:
N1 0.027 0.004 -0.006
C2 -0.028 0.011 0.011
C3 -0.002 -0.024 -0.016
C4 0.016 -0.014 -0.003
C5 -0.011 0.009 -0.006
C6 0.039 0.029 0.010
C7 0.012 -0.060 -0.057
C8 0.362 -2.605 -2.685
C9 0.094 -0.066 -0.115
O10 -0.055 0.000 0.032
C11 -0.010 0.005 0.018
C12 0.012 -0.016 -0.016
H13 -0.003 0.003 0.002
H14 -0.005 -0.005 0.008
H15 0.001 0.012 0.008
H16 -0.007 0.005 0.002
H17 -0.004 -0.009 -0.001
H18 -0.019 -0.005 -0.004
H19 -0.411 2.725 2.827
H20 0.004 -0.005 -0.011
H21 -0.009 0.004 0.002

## C=CC[C@H](CN)c1ccc(C(F)(F)F)cc1

Positions:
C1 -1.119 -2.157 2.420
C2 -0.109 -2.440 1.601
C3 1.154 -1.644 1.502
C4 1.359 -1.045 0.103
C5 2.718 -0.356 0.007
N6 2.967 0.083 -1.362
C7 0.246 -0.097 -0.273
C8 -0.515 -0.314 -1.418
C9 -1.535 0.559 -1.779
C10 -1.799 1.670 -0.990
C11 -2.924 2.593 -1.344
F12 -2.670 3.855 -0.975
F13 -3.171 2.604 -2.657
F14 -4.068 2.240 -0.738
C15 -1.048 1.905 0.158
C16 -0.034 1.027 0.509
H17 -2.014 -2.761 2.441
H18 -1.074 -1.310 3.092
H19 -0.191 -3.292 0.934
H20 2.011 -2.286 1.722
H21 1.146 -0.692 2.403
H22 1.362 -1.859 -0.627
H23 3.493 -1.074 0.279
H24 2.757 0.457 0.746
H25 3.886 0.497 -1.439
H26 2.301 0.800 -1.623
H27 -0.304 -1.175 -2.038
H28 -2.116 0.381 -2.673
H29 -1.253 2.773 0.768
H30 0.547 1.221 1.401

Forces:
C1 -0.021 -0.022 -0.006
C2 -0.005 0.226 0.205
C3 -0.049 2.346 2.147
C4 0.025 0.173 0.202
C5 0.037 0.024 0.013
N6 -0.039 -0.018 0.001
C7 -0.046 0.009 -0.019
C8 -0.008 0.020 0.005
C9 -0.002 -0.013 -0.019
C10 0.016 0.001 0.018
C11 -0.018 0.002 0.028
F12 0.006 0.004 -0.002
F13 -0.005 0.003 -0.033
F14 0.006 -0.005 0.004
C15 -0.006 0.018 0.008
C16 0.020 0.009 -0.008
H17 -0.009 -0.013 -0.004
H18 0.015 -0.001 -0.011
H19 0.038 -0.009 -0.028
H20 0.005 0.150 0.140
H21 0.051 -2.826 -2.624
H22 -0.009 -0.035 0.037
H23 -0.013 0.009 -0.005
H24 -0.017 -0.031 -0.014
H25 0.027 0.008 0.001
H26 0.005 -0.001 -0.001
H27 0.004 -0.011 -0.008
H28 0.009 -0.001 0.009
H29 0.005 -0.014 -0.014
H30 -0.019 -0.001 -0.022